**Calculated bond dissociation enthalpy by substituent (isolated molecules, 298.15 K, from a machine-learned potential, ±0.02 eV)**

substituent: molecule, product, bond dissociation enthalpy (eV)
bromo: CN(C[N+](=O)[O-])C(=O)CBr, C[N]C[N+](=O)[O-] + O=[C]CBr, 4.042
tert-butyl: CN(C[N+](=O)[O-])C(=O)CC(C)(C)C, C[N]C[N+](=O)[O-] + CC(C)(C)C[C]=O, 4.053
chloro: CN(C[N+](=O)[O-])C(=O)CCl, C[N]C[N+](=O)[O-] + O=[C]CCl, 4.055
fluoro: CN(C[N+](=O)[O-])C(=O)CF, C[N]C[N+](=O)[O-] + O=[C]CF, 4.074
amino: CN(C[N+](=O)[O-])C(=O)CN, C[N]C[N+](=O)[O-] + NC[C]=O, 4.076
trifluoromethyl: CN(C[N+](=O)[O-])C(=O)CC(F)(F)F, C[N]C[N+](=O)[O-] + O=[C]CC(F)(F)F, 4.076
mercapto: CN(C[N+](=O)[O-])C(=O)CS, C[N]C[N+](=O)[O-] + O=[C]CS, 4.085
vinyl: C=CCC(=O)N(C)C[N+](=O)[O-], C=CC[C]=O + C[N]C[N+](=O)[O-], 4.086
nitro: CN(C[N+](=O)[O-])C(=O)C[N+](=O)[O-], C[N]C[N+](=O)[O-] + O=[C]C[N+](=O)[O-], 4.087
cyclopropyl: CN(C[N+](=O)[O-])C(=O)CC1CC1, C[N]C[N+](=O)[O-] + O=[C]CC1CC1, 4.089
H: CC(=O)N(C)C[N+](=O)[O-], C[C]=O + C[N]C[N+](=O)[O-], 4.090
ethyl: CCCC(=O)N(C)C[N+](=O)[O-], CCC[C]=O + C[N]C[N+](=O)[O-], 4.096
methyl: CCC(=O)N(C)C[N+](=O)[O-], CC[C]=O + C[N]C[N+](=O)[O-], 4.097
dimethylphosphino: CN(C[N+](=O)[O-])C(=O)CP(C)C, C[N]C[N+](=O)[O-] + CP(C)C[C]=O, 4.098
dimethylamino: CN(C)CC(=O)N(C)C[N+](=O)[O-], CN(C)C[C]=O + C[N]C[N+](=O)[O-], 4.098
acetoxy: CC(=O)OCC(=O)N(C)C[N+](=O)[O-], CC(=O)OC[C]=O + C[N]C[N+](=O)[O-], 4.098
isopropyl: CC(C)CC(=O)N(C)C[N+](=O)[O-], CC(C)C[C]=O + C[N]C[N+](=O)[O-], 4.099
methoxy: COCC(=O)N(C)C[N+](=O)[O-], COC[C]=O + C[N]C[N+](=O)[O-], 4.101
benzyl: CN(C[N+](=O)[O-])C(=O)CCc1ccccc1, C[N]C[N+](=O)[O-] + O=[C]CCc1ccccc1, 4.112
propargyl: C#CCCC(=O)N(C)C[N+](=O)[O-], C#CCC[C]=O + C[N]C[N+](=O)[O-], 4.118
formyl: CN(C[N+](=O)[O-])C(=O)CC=O, C[N]C[N+](=O)[O-] + O=[C]CC=O, 4.119
ethynyl: C#CCC(=O)N(C)C[N+](=O)[O-], C#CC[C]=O + C[N]C[N+](=O)[O-], 4.127
methylthio: CSCC(=O)N(C)C[N+](=O)[O-], CSC[C]=O + C[N]C[N+](=O)[O-], 4.128
phenyl: CN(C[N+](=O)[O-])C(=O)Cc1ccccc1, C[N]C[N+](=O)[O-] + O=[C]Cc1ccccc1, 4.135
aminomethyl: CN(C[N+](=O)[O-])C(=O)CCN, C[N]C[N+](=O)[O-] + NCC[C]=O, 4.143
methoxycarbonyl: COC(=O)CC(=O)N(C)C[N+](=O)[O-], COC(=O)C[C]=O + C[N]C[N+](=O)[O-], 4.150
cyano: CN(C[N+](=O)[O-])C(=O)CC#N, C[N]C[N+](=O)[O-] + N#CC[C]=O, 4.152
carboxy: CN(C[N+](=O)[O-])C(=O)CC(=O)O, C[N]C[N+](=O)[O-] + O=[C]CC(=O)O, 4.154
acetyl: CC(=O)CC(=O)N(C)C[N+](=O)[O-], CC(=O)C[C]=O + C[N]C[N+](=O)[O-], 4.162
carbamoyl: CN(C[N+](=O)[O-])C(=O)CC(N)=O, C[N]C[N+](=O)[O-] + NC(=O)C[C]=O, 4.167
hydroxymethyl: CN(C[N+](=O)[O-])C(=O)CCO, C[N]C[N+](=O)[O-] + O=[C]CCO, 4.170
hydroxy: CN(C[N+](=O)[O-])C(=O)CO, C[N]C[N+](=O)[O-] + O=[C]CO, 4.197
acetamido: CC(=O)NCC(=O)N(C)C[N+](=O)[O-], CC(=O)NC[C]=O + C[N]C[N+](=O)[O-], 4.210
methylsulfonyl: CN(C[N+](=O)[O-])C(=O)CS(C)(=O)=O, C[N]C[N+](=O)[O-] + CS(=O)(=O)C[C]=O, 4.230

dimethylamino: CN(C)c1ccc2c(Cl)c[nH]c2c1, CN(C)c1c[c]c2c(Cl)c[nH]c2c1 + [H], 4.926
methylthio: CSc1ccc2c(Cl)c[nH]c2c1, CSc1c[c]c2c(Cl)c[nH]c2c1 + [H], 4.930
tert-butyl: CC(C)(C)c1ccc2c(Cl)c[nH]c2c1, CC(C)(C)c1c[c]c2c(Cl)c[nH]c2c1 + [H], 4.935
isopropyl: CC(C)c1ccc2c(Cl)c[nH]c2c1, CC(C)c1c[c]c2c(Cl)c[nH]c2c1 + [H], 4.938
benzyl: Clc1c[nH]c2cc(Cc3ccccc3)ccc12, Clc1c[nH]c2cc(Cc3ccccc3)c[c]c12 + [H], 4.940
cyclopropyl: Clc1c[nH]c2cc(C3CC3)ccc12, Clc1c[nH]c2cc(C3CC3)c[c]c12 + [H], 4.940
ethyl: CCc1ccc2c(Cl)c[nH]c2c1, CCc1c[c]c2c(Cl)c[nH]c2c1 + [H], 4.941
methyl: Cc1ccc2c(Cl)c[nH]c2c1, Cc1c[c]c2c(Cl)c[nH]c2c1 + [H], 4.942
aminomethyl: NCc1ccc2c(Cl)c[nH]c2c1, NCc1c[c]c2c(Cl)c[nH]c2c1 + [H], 4.943
vinyl: C=Cc1ccc2c(Cl)c[nH]c2c1, C=Cc1c[c]c2c(Cl)c[nH]c2c1 + [H], 4.945
amino: Nc1ccc2c(Cl)c[nH]c2c1, Nc1c[c]c2c(Cl)c[nH]c2c1 + [H], 4.946
phenyl: Clc1c[nH]c2cc(-c3ccccc3)ccc12, Clc1c[nH]c2cc(-c3ccccc3)c[c]c12 + [H], 4.948
mercapto: Sc1ccc2c(Cl)c[nH]c2c1, Sc1c[c]c2c(Cl)c[nH]c2c1 + [H], 4.948
H: Clc1c[nH]c2ccccc12, Clc1c[nH]c2ccc[c]c12 + [H], 4.949
methoxy: COc1ccc2c(Cl)c[nH]c2c1, COc1c[c]c2c(Cl)c[nH]c2c1 + [H], 4.950
hydroxymethyl: OCc1ccc2c(Cl)c[nH]c2c1, OCc1c[c]c2c(Cl)c[nH]c2c1 + [H], 4.951
acetamido: CC(=O)Nc1ccc2c(Cl)c[nH]c2c1, CC(=O)Nc1c[c]c2c(Cl)c[nH]c2c1 + [H], 4.955
hydroxy: Oc1ccc2c(Cl)c[nH]c2c1, Oc1c[c]c2c(Cl)c[nH]c2c1 + [H], 4.955
bromo: Clc1c[nH]c2cc(Br)ccc12, Clc1c[nH]c2cc(Br)c[c]c12 + [H], 4.958
acetyl: CC(=O)c1ccc2c(Cl)c[nH]c2c1, CC(=O)c1c[c]c2c(Cl)c[nH]c2c1 + [H], 4.958
carbamoyl: NC(=O)c1ccc2c(Cl)c[nH]c2c1, NC(=O)c1c[c]c2c(Cl)c[nH]c2c1 + [H], 4.958
ethynyl: C#Cc1ccc2c(Cl)c[nH]c2c1, C#Cc1c[c]c2c(Cl)c[nH]c2c1 + [H], 4.960
methoxycarbonyl: COC(=O)c1ccc2c(Cl)c[nH]c2c1, COC(=O)c1c[c]c2c(Cl)c[nH]c2c1 + [H], 4.960
chloro: Clc1ccc2c(Cl)c[nH]c2c1, Clc1c[c]c2c(Cl)c[nH]c2c1 + [H], 4.961
acetoxy: CC(=O)Oc1ccc2c(Cl)c[nH]c2c1, CC(=O)Oc1c[c]c2c(Cl)c[nH]c2c1 + [H], 4.964
carboxy: O=C(O)c1ccc2c(Cl)c[nH]c2c1, O=C(O)c1c[c]c2c(Cl)c[nH]c2c1 + [H], 4.965
formyl: O=Cc1ccc2c(Cl)c[nH]c2c1, O=Cc1c[c]c2c(Cl)c[nH]c2c1 + [H], 4.966
fluoro: Fc1ccc2c(Cl)c[nH]c2c1, Fc1c[c]c2c(Cl)c[nH]c2c1 + [H], 4.967
methylsulfonyl: CS(=O)(=O)c1ccc2c(Cl)c[nH]c2c1, CS(=O)(=O)c1c[c]c2c(Cl)c[nH]c2c1 + [H], 4.972
trifluoromethyl: FC(F)(F)c1ccc2c(Cl)c[nH]c2c1, FC(F)(F)c1c[c]c2c(Cl)c[nH]c2c1 + [H], 4.975
cyano: N#Cc1ccc2c(Cl)c[nH]c2c1, N#Cc1c[c]c2c(Cl)c[nH]c2c1 + [H], 4.978
nitro: O=[N+]([O-])c1ccc2c(Cl)c[nH]c2c1, O=[N+]([O-])c1c[c]c2c(Cl)c[nH]c2c1 + [H], 4.983

dimethylamino: CN(C)CN(C)C(=O)CC=O, CN(C)CN(C)[C]=O + [CH2]C=O, 3.342
H: CN(C)C(=O)CC=O, CN(C)[C]=O + [CH2]C=O, 3.350
methoxy: COCN(C)C(=O)CC=O, COCN(C)[C]=O + [CH2]C=O, 3.356
ethyl: CCCN(C)C(=O)CC=O, CCCN(C)[C]=O + [CH2]C=O, 3.358
cyclopropyl: CN(CC1CC1)C(=O)CC=O, CN([C]=O)CC1CC1 + [CH2]C=O, 3.364
isopropyl: CC(C)CN(C)C(=O)CC=O, CC(C)CN(C)[C]=O + [CH2]C=O, 3.364
fluoro: CN(CF)C(=O)CC=O, CN([C]=O)CF + [CH2]C=O, 3.364
phenyl: CN(Cc1ccccc1)C(=O)CC=O, CN([C]=O)Cc1ccccc1 + [CH2]C=O, 3.366
methyl: CCN(C)C(=O)CC=O, CCN(C)[C]=O + [CH2]C=O, 3.366
tert-butyl: CN(CC(C)(C)C)C(=O)CC=O, CN([C]=O)CC(C)(C)C + [CH2]C=O, 3.367
methylthio: CSCN(C)C(=O)CC=O, CSCN(C)[C]=O + [CH2]C=O, 3.370
acetoxy: CC(=O)OCN(C)C(=O)CC=O, CC(=O)OCN(C)[C]=O + [CH2]C=O, 3.371
amino: CN(CN)C(=O)CC=O, CN([C]=O)CN + [CH2]C=O, 3.374
methoxymethyl: COCCN(C)C(=O)CC=O, COCCN(C)[C]=O + [CH2]C=O, 3.378
ethynyl: C#CCN(C)C(=O)CC=O, C#CCN(C)[C]=O + [CH2]C=O, 3.378
chloro: CN(CCl)C(=O)CC=O, CN([C]=O)CCl + [CH2]C=O, 3.394
trifluoromethyl: CN(CC(F)(F)F)C(=O)CC=O, CN([C]=O)CC(F)(F)F + [CH2]C=O, 3.395
vinyl: C=CCN(C)C(=O)CC=O, C=CCN(C)[C]=O + [CH2]C=O, 3.396
cyano: CN(CC#N)C(=O)CC=O, CN([C]=O)CC#N + [CH2]C=O, 3.397
aminomethyl: CN(CCN)C(=O)CC=O, CN([C]=O)CCN + [CH2]C=O, 3.399
mercapto: CN(CS)C(=O)CC=O, CN([C]=O)CS + [CH2]C=O, 3.404
benzyl: CN(CCc1ccccc1)C(=O)CC=O, CN([C]=O)CCc1ccccc1 + [CH2]C=O, 3.408
hydroxy: CN(CO)C(=O)CC=O, CN([C]=O)CO + [CH2]C=O, 3.413
formyl: CN(CC=O)C(=O)CC=O, CN([C]=O)CC=O + [CH2]C=O, 3.418
acetamido: CC(=O)NCN(C)C(=O)CC=O, CC(=O)NCN(C)[C]=O + [CH2]C=O, 3.421
carboxy: CN(CC(=O)O)C(=O)CC=O, CN([C]=O)CC(=O)O + [CH2]C=O, 3.424
methoxycarbonyl: COC(=O)CN(C)C(=O)CC=O, COC(=O)CN(C)[C]=O + [CH2]C=O, 3.425
nitro: CN(C[N+](=O)[O-])C(=O)CC=O, CN([C]=O)C[N+](=O)[O-] + [CH2]C=O, 3.428
bromo: CN(CBr)C(=O)CC=O, CN([C]=O)CBr + [CH2]C=O, 3.429
acetyl: CC(=O)CN(C)C(=O)CC=O, CC(=O)CN(C)[C]=O + [CH2]C=O, 3.434
hydroxymethyl: CN(CCO)C(=O)CC=O, CN([C]=O)CCO + [CH2]C=O, 3.435
carbamoyl: CN(CC(N)=O)C(=O)CC=O, CN([C]=O)CC(N)=O + [CH2]C=O, 3.437
methylsulfonyl: CN(CS(C)(=O)=O)C(=O)CC=O, CN([C]=O)CS(C)(=O)=O + [CH2]C=O, 3.449